Geometry and vibrations (calculated, gas phase, Å, at the energy minimum)

CO[C@](O)(COc1ccccc1)[C@@H]1CO1, C11H14O4:

29
CO[C@](O)(COc1ccccc1)[C@@H]1CO1 C11H14O4
C 1.1331 2.5123 -1.0056
O 1.9413 1.3614 -0.8075
C 1.4180 0.1779 -1.3179
O 1.3671 0.2253 -2.7222
C -0.0042 -0.1062 -0.8467
O -0.0315 -0.0421 0.5628
C -1.2380 -0.2253 1.1713
C -1.2360 -0.1052 2.5617
C -2.4151 -0.2676 3.2692
C -3.6070 -0.5508 2.6031
C -3.5994 -0.6706 1.2224
C -2.4198 -0.5104 0.4947
C 2.3717 -0.9064 -0.8545
C 3.6794 -1.0231 -1.4787
O 2.6118 -1.9293 -1.8278
H 1.7557 3.3641 -0.7522
H 0.2630 2.4998 -0.3474
H 0.8168 2.5945 -2.0452
H 1.6950 -0.6301 -3.0322
H -0.2875 -1.1014 -1.2013
H -0.6837 0.6238 -1.2913
H -0.3037 0.1176 3.0604
H -2.4057 -0.1707 4.3457
H -4.5258 -0.6750 3.1568
H -4.5154 -0.8914 0.6928
H -2.4388 -0.6107 -0.5793
H 2.2214 -1.2587 0.1570
H 3.9463 -0.3207 -2.2563
H 4.4910 -1.4811 -0.9320

Harmonic vibrations (cm^-1): 28, 41, 57, 91, 105, 145, 174, 201, 236, 246, 293, 318, 350, 377, 420, 449, 501, 511, 516, 558, 601, 622, 680, 703, 764, 775, 832, 839, 861, 899, 909, 943, 978, 997, 1002, 1014, 1045, 1075, 1095, 1108, 1111, 1140, 1157, 1171, 1180, 1181, 1186, 1196, 1206, 1256, 1261, 1279, 1286, 1330, 1359, 1382, 1410, 1468, 1481, 1492, 1507, 1512, 1526, 1534, 1536, 1638, 1653, 3024, 3031, 3081, 3106, 3132, 3152, 3182, 3184, 3191, 3204, 3212, 3220, 3233, 3715
Zero-point energy: 149.3 kcal/mol
Entropy at 298.15 K (vibrations below 60 cm^-1 counted as 60): 497.6 J/(mol K)
Rotational constants (GHz): 1.291, 0.296, 0.284

CC[C@H]1NC(=O)[C@H]1COC, C7H13NO2:

23
CC[C@H]1NC(=O)[C@H]1COC C7H13NO2
C 0.8739 -1.9690 -2.0205
C 0.5071 -0.7733 -1.1524
C -0.5747 -1.1232 -0.1550
N -0.1524 -2.0350 0.9214
C -0.4755 -1.1929 1.9483
O -0.4126 -1.2971 3.1456
C -0.9374 -0.1046 0.9649
C -0.1937 1.2004 1.0458
O -0.6591 2.0404 0.0121
C -0.0145 3.2935 0.0363
H 1.6521 -1.7138 -2.7373
H 0.0077 -2.3261 -2.5783
H 1.2455 -2.7948 -1.4125
H 0.1502 0.0527 -1.7690
H 1.3905 -0.4214 -0.6175
H -1.4609 -1.4881 -0.6786
H 0.1015 -3.0087 0.9296
H -2.0086 0.0769 1.0376
H 0.8880 1.0475 0.9519
H -0.3759 1.6572 2.0254
H 1.0650 3.1843 -0.1070
H -0.4257 3.8856 -0.7757
H -0.1904 3.8093 0.9848

Harmonic vibrations (cm^-1): 54, 68, 89, 100, 120, 186, 228, 240, 278, 300, 363, 391, 436, 503, 599, 685, 734, 789, 839, 918, 956, 976, 1013, 1030, 1075, 1108, 1152, 1164, 1182, 1189, 1193, 1207, 1239, 1264, 1279, 1305, 1342, 1358, 1389, 1418, 1425, 1432, 1482, 1489, 1500, 1510, 1513, 1514, 1531, 1845, 2990, 2998, 3026, 3035, 3044, 3051, 3054, 3090, 3102, 3112, 3121, 3143, 3622
Zero-point energy: 124.9 kcal/mol
Entropy at 298.15 K (vibrations below 60 cm^-1 counted as 60): 439.8 J/(mol K)
Rotational constants (GHz): 1.444, 1.042, 0.651

COC(=O)[C@H]1CC[C@@H]2CCCCC[C@H]21, C12H20O2:

34
COC(=O)[C@H]1CC[C@@H]2CCCCC[C@H]21 C12H20O2
C -4.1511 0.7888 0.2350
O -2.9836 0.6249 1.0459
C -2.1823 -0.3862 0.6660
O -2.4439 -1.1165 -0.2584
C -0.9275 -0.4442 1.4970
C -0.4815 -1.9041 1.7404
C 0.9411 -2.0023 1.1840
C 0.9961 -0.9511 0.0783
C 2.4218 -0.6112 -0.3407
C 2.5749 0.0486 -1.7134
C 1.4828 1.0489 -2.0980
C 1.0154 1.9804 -0.9764
C -0.1335 1.3921 -0.1587
C 0.2560 0.2225 0.7339
H -3.8681 1.0087 -0.7917
H -4.7529 -0.1160 0.2499
H -4.6945 1.6202 0.6692
H -1.1213 0.0936 2.4225
H -0.5393 -2.1698 2.7942
H -1.1401 -2.5722 1.1885
H 1.1859 -3.0026 0.8284
H 1.6741 -1.7372 1.9515
H 0.4161 -1.3104 -0.7792
H 3.0246 -1.5225 -0.3310
H 2.8483 0.0357 0.4320
H 2.6094 -0.7270 -2.4814
H 3.5455 0.5489 -1.7447
H 1.8515 1.6419 -2.9367
H 0.6102 0.5086 -2.4741
H 0.6664 2.9158 -1.4166
H 1.8533 2.2428 -0.3235
H -0.5796 2.1702 0.4655
H -0.9096 1.0743 -0.8623
H 0.9352 0.6064 1.5047

Harmonic vibrations (cm^-1): 27, 50, 86, 122, 141, 164, 189, 206, 226, 283, 300, 327, 328, 352, 383, 446, 485, 510, 584, 653, 676, 747, 778, 812, 833, 844, 868, 906, 910, 944, 964, 982, 1003, 1025, 1038, 1047, 1068, 1085, 1097, 1124, 1148, 1161, 1171, 1185, 1200, 1207, 1222, 1228, 1239, 1260, 1271, 1300, 1302, 1316, 1320, 1339, 1345, 1357, 1372, 1382, 1396, 1400, 1404, 1410, 1416, 1478, 1488, 1489, 1492, 1495, 1496, 1505, 1508, 1508, 1512, 1784, 2993, 3010, 3015, 3018, 3021, 3024, 3030, 3032, 3051, 3061, 3062, 3066, 3069, 3073, 3079, 3092, 3098, 3123, 3142, 3176
Zero-point energy: 192.9 kcal/mol
Entropy at 298.15 K (vibrations below 60 cm^-1 counted as 60): 480.8 J/(mol K)
Rotational constants (GHz): 1.063, 0.512, 0.398

C=C(C)C(=O)O, C4H6O2:

12
C=C(C)C(=O)O C4H6O2
C 0.3809 1.4701 0.1936
C 0.1951 0.1689 -0.0444
C 1.2058 -0.7197 -0.6981
C -1.0725 -0.4980 0.3459
O -1.2897 -1.6726 0.1768
O -1.9783 0.3246 0.9150
H 1.3060 1.9531 -0.0874
H -0.3807 2.0666 0.6708
H 2.1034 -0.1571 -0.9420
H 0.8003 -1.1576 -1.6087
H 1.4696 -1.5477 -0.0422
H -2.7398 -0.2306 1.1208

Harmonic vibrations (cm^-1): 66, 172, 267, 348, 384, 513, 581, 589, 656, 776, 838, 967, 967, 1024, 1076, 1158, 1284, 1401, 1434, 1451, 1482, 1500, 1689, 1793, 3052, 3121, 3144, 3162, 3261, 3785
Zero-point energy: 60.0 kcal/mol
Entropy at 298.15 K (vibrations below 60 cm^-1 counted as 60): 331.1 J/(mol K)
Rotational constants (GHz): 5.406, 3.525, 2.162

C[C@]1(C(=O)[C@H](CCO)CC(=O)c2ccc(C(N)=O)nn2)CO1, C14H17N3O5:

39
C[C@]1(C(=O)[C@H](CCO)CC(=O)c2ccc(C(N)=O)nn2)CO1 C14H17N3O5
C -3.4040 -1.0655 -2.8806
C -2.0872 -0.3956 -2.6318
C -1.2598 -0.9634 -1.5063
O -1.8137 -1.6061 -0.6392
C 0.2465 -0.7644 -1.4902
C 0.9297 -2.0344 -2.0211
C 0.6432 -2.3588 -3.4787
O 1.0944 -1.3475 -4.3567
C 0.7146 -0.5143 -0.0645
C 0.1555 0.7458 0.5303
O -0.6024 1.4811 -0.0705
C 0.5591 1.1033 1.9330
C 0.0295 2.2443 2.5430
C 0.4416 2.5138 3.8252
C 1.3515 1.6203 4.3922
C 1.8445 1.8628 5.7953
N 2.7138 0.9409 6.2461
O 1.4574 2.8289 6.4264
N 1.8246 0.5479 3.7634
N 1.4262 0.2844 2.5238
C -1.8881 1.0183 -2.9781
O -1.3483 -0.0131 -3.8073
H -4.0180 -1.0210 -1.9845
H -3.9170 -0.5723 -3.7026
H -3.2543 -2.1142 -3.1328
H 0.5177 0.0759 -2.1289
H 0.6244 -2.8790 -1.3972
H 2.0079 -1.9099 -1.9050
H 1.1766 -3.2698 -3.7470
H -0.4241 -2.5535 -3.6302
H 0.4084 -0.6723 -4.3719
H 1.8037 -0.4632 -0.0151
H 0.4310 -1.3458 0.5837
H -0.6697 2.8623 2.0003
H 0.1054 3.3622 4.4014
H 3.0884 1.0395 7.1705
H 2.9788 0.1790 5.6477
H -2.7257 1.5504 -3.4103
H -1.1620 1.6031 -2.4317

Harmonic vibrations (cm^-1): 18, 24, 44, 57, 63, 70, 78, 84, 107, 160, 165, 172, 184, 193, 211, 234, 260, 274, 292, 323, 324, 351, 362, 383, 390, 428, 435, 464, 478, 520, 529, 538, 566, 578, 634, 642, 654, 708, 739, 756, 763, 808, 810, 832, 847, 874, 898, 924, 951, 968, 993, 1018, 1032, 1061, 1063, 1071, 1090, 1098, 1104, 1106, 1119, 1129, 1143, 1173, 1174, 1194, 1202, 1217, 1239, 1269, 1318, 1326, 1356, 1375, 1379, 1392, 1409, 1419, 1425, 1429, 1439, 1443, 1467, 1480, 1486, 1501, 1514, 1532, 1597, 1607, 1626, 1750, 1754, 1771, 3007, 3030, 3056, 3058, 3080, 3090, 3093, 3102, 3125, 3134, 3152, 3217, 3229, 3233, 3593, 3741, 3782
Zero-point energy: 193.2 kcal/mol
Entropy at 298.15 K (vibrations below 60 cm^-1 counted as 60): 643.9 J/(mol K)
Rotational constants (GHz): 0.716, 0.111, 0.103

C[C@]1(C(=O)[C@@H](CCO)CC(=O)c2ccc(C(N)=O)nn2)CO1, C14H17N3O5:

39
C[C@]1(C(=O)[C@@H](CCO)CC(=O)c2ccc(C(N)=O)nn2)CO1 C14H17N3O5
C 3.1021 -0.9542 1.8928
C 1.6579 -1.0185 1.5025
C 0.7129 -0.1378 2.2767
O 0.9794 0.1652 3.4189
C -0.5479 0.3677 1.5881
C -1.7016 0.4680 2.5782
C -2.1498 -0.8946 3.0759
O -3.2265 -0.8065 3.9930
C -0.2322 1.7579 0.9962
C 0.8484 1.6922 -0.0518
O 2.0080 1.9507 0.1956
C 0.4686 1.2556 -1.4382
C 1.4622 1.0692 -2.4040
C 1.0530 0.6535 -3.6460
C -0.3179 0.4533 -3.8209
C -0.8303 -0.0083 -5.1602
N -2.1654 -0.1628 -5.2221
O -0.0600 -0.2121 -6.0806
N -1.2210 0.6455 -2.8650
N -0.8263 1.0518 -1.6614
C 1.0794 -2.2340 0.9093
O 1.3833 -1.1050 0.0952
H 3.4831 0.0508 1.7192
H 3.2134 -1.1866 2.9491
H 3.6758 -1.6618 1.2988
H -0.8123 -0.2956 0.7633
H -2.5466 0.9638 2.0988
H -1.3877 1.0804 3.4261
H -2.5227 -1.4915 2.2433
H -1.3067 -1.4309 3.5227
H -2.9101 -0.3539 4.7770
H 0.1176 2.4156 1.7911
H -1.1467 2.1508 0.5565
H 2.4943 1.2472 -2.1433
H 1.7226 0.4732 -4.4731
H -2.5790 -0.4594 -6.0854
H -2.7221 0.0371 -4.4103
H 0.0225 -2.4468 1.0222
H 1.7283 -3.0894 0.7720

Harmonic vibrations (cm^-1): 23, 25, 31, 50, 61, 76, 83, 86, 101, 107, 123, 152, 186, 190, 209, 243, 260, 276, 287, 296, 306, 318, 324, 363, 384, 390, 434, 436, 465, 468, 512, 544, 555, 614, 634, 650, 677, 692, 725, 747, 767, 802, 817, 819, 838, 863, 898, 944, 959, 984, 1010, 1031, 1042, 1064, 1065, 1072, 1097, 1099, 1102, 1103, 1110, 1122, 1139, 1170, 1170, 1179, 1198, 1203, 1267, 1305, 1312, 1330, 1344, 1357, 1365, 1374, 1400, 1413, 1425, 1427, 1432, 1468, 1471, 1485, 1488, 1505, 1521, 1527, 1597, 1607, 1627, 1752, 1762, 1770, 3014, 3045, 3056, 3067, 3078, 3079, 3105, 3106, 3136, 3139, 3149, 3204, 3218, 3230, 3594, 3742, 3843
Zero-point energy: 192.9 kcal/mol
Entropy at 298.15 K (vibrations below 60 cm^-1 counted as 60): 653.2 J/(mol K)
Rotational constants (GHz): 0.451, 0.160, 0.140